# Conformers (calculated, isolated molecules, atoms numbered as in the SMILES, hydrogens last, ±0.1 kcal/mol)

## CC(=O)N[C@]12CCOC[C@H]1c1nnnc(/C(C)=N/O)c1CO2

conformer: shape | relative energy (kcal/mol)
- 1: C1-C2-N4-C5 178°; C2-N4-C5-C6 -58°; N14-C15-C16-C17 18°; C16-N18-O19-H37 -179°; N4 on C5 equatorial; O22 on C5 axial; C11 on C10 equatorial | 0.00
- 2: C1-C2-N4-C5 -173°; C2-N4-C5-C6 64°; N14-C15-C16-C17 16°; C16-N18-O19-H37 -180°; N4 on C5 equatorial; O22 on C5 axial; C11 on C10 equatorial | 0.98
- 3: C1-C2-N4-C5 4°; C2-N4-C5-C6 -65°; N14-C15-C16-C17 16°; C16-N18-O19-H37 -178°; N4 on C5 equatorial; O22 on C5 axial; C11 on C10 equatorial | 1.55
- 4: C1-C2-N4-C5 -164°; C2-N4-C5-C6 -56°; N14-C15-C16-C17 -16°; C16-N18-O19-H37 179°; N4 on C5 axial; O22 on C5 equatorial; C11 on C10 axial | 3.08

## CC(=O)N[C@]12CCOC[C@@H]1c1nnnc(/C(C)=N/O)c1CO2

- 1: C1-C2-N4-C5 -179°; C2-N4-C5-C6 -59°; N14-C15-C16-C17 16°; C16-N18-O19-H37 180°; N4 on C5 axial; O22 on C5 equatorial; C11 on C10 equatorial | 0.00
- 2: C1-C2-N4-C5 178°; C2-N4-C5-C6 144°; N14-C15-C16-C17 17°; C16-N18-O19-H37 -179°; N4 on C5 axial; O22 on C5 equatorial; C11 on C10 equatorial | 1.33
- 3: C1-C2-N4-C5 8°; C2-N4-C5-C6 -69°; N14-C15-C16-C17 11°; C16-N18-O19-H37 -179°; N4 on C5 axial; O22 on C5 equatorial; C11 on C10 equatorial | 1.40
- 4: C1-C2-N4-C5 7°; C2-N4-C5-C6 -69°; N14-C15-C16-C17 -11°; C16-N18-O19-H37 -179°; N4 on C5 axial; O22 on C5 equatorial; C11 on C10 equatorial | 1.53